Conformers (computed, isolated molecules, atoms numbered as in the SMILES, hydrogens last, machine-learned potential, ±0.1 kcal/mol)

C#CCc1[nH]c(SC)cc1C(F)F:

conformer	shape	energy above the lowest (kcal/mol)
1	C2-C3-C4-N5 2°; N5-C6-S7-C8 88°; C9-C10-C11-F12 121°	0.00
2	C2-C3-C4-N5 -5°; N5-C6-S7-C8 86°; C9-C10-C11-F12 115°	0.00
3	C2-C3-C4-N5 7°; N5-C6-S7-C8 91°; C9-C10-C11-F12 124°	0.03

C#CCc1c(C[C@@H]2[C@@H](NC)CCN[C@@H]2O)cc(C)cc1C(F)F:

conformer	shape	energy above the lowest (kcal/mol)
1	C2-C3-C4-C5 108°; C4-C5-C6-C7 -105°; C5-C6-C7-C8 -172°; C7-C8-N9-C10 52°; N13-C14-O15-H41 92°; C6 on C7 equatorial; N9 on C8 equatorial; O15 on C14 axial	0.00
2	C2-C3-C4-C5 -86°; C4-C5-C6-C7 86°; C5-C6-C7-C8 -162°; C7-C8-N9-C10 -172°; N13-C14-O15-H41 59°; C6 on C7 equatorial; N9 on C8 equatorial; O15 on C14 axial	0.33
3	C2-C3-C4-C5 109°; C4-C5-C6-C7 -103°; C5-C6-C7-C8 -169°; C7-C8-N9-C10 -173°; N13-C14-O15-H41 63°; C6 on C7 equatorial; N9 on C8 equatorial; O15 on C14 axial	1.04
4	C2-C3-C4-C5 -90°; C4-C5-C6-C7 71°; C5-C6-C7-C8 167°; C7-C8-N9-C10 67°; N13-C14-O15-H41 149°; C6 on C7 equatorial; N9 on C8 equatorial; O15 on C14 axial	2.43
5	C2-C3-C4-C5 75°; C4-C5-C6-C7 104°; C5-C6-C7-C8 57°; C7-C8-N9-C10 -170°; N13-C14-O15-H41 62°; C6 on C7 equatorial; N9 on C8 equatorial; O15 on C14 axial	3.37

C#CCc1c(C[C@@H]2[C@@H](O)NCC[C@H]2NC)cc(C)cc1C(F)F:

conformer	shape	energy above the lowest (kcal/mol)
1	C2-C3-C4-C5 89°; C4-C5-C6-C7 106°; C5-C6-C7-C8 -65°; C7-C8-O9-H31 44°; C12-C13-N14-C15 -64°; C6 on C7 axial; O9 on C8 axial; N14 on C13 axial; hydrogen bond O9-H···N14 1.96 Å	0.00
2	C2-C3-C4-C5 64°; C4-C5-C6-C7 65°; C5-C6-C7-C8 160°; C7-C8-O9-H31 44°; C12-C13-N14-C15 -63°; C6 on C7 axial; O9 on C8 axial; N14 on C13 axial; hydrogen bond O9-H···N14 1.96 Å	2.74
3	C2-C3-C4-C5 103°; C4-C5-C6-C7 72°; C5-C6-C7-C8 -153°; C7-C8-O9-H31 173°; C12-C13-N14-C15 70°; C6 on C7 equatorial; O9 on C8 equatorial; N14 on C13 equatorial	5.05
4	C2-C3-C4-C5 -77°; C4-C5-C6-C7 -82°; C5-C6-C7-C8 -66°; C7-C8-O9-H31 -170°; C12-C13-N14-C15 -56°; C6 on C7 axial; O9 on C8 axial; N14 on C13 axial; hydrogen bond N14-H···O9 2.13 Å	5.57
5	C2-C3-C4-C5 86°; C4-C5-C6-C7 114°; C5-C6-C7-C8 -91°; C7-C8-O9-H31 171°; C12-C13-N14-C15 -70°; C6 on C7 equatorial; O9 on C8 equatorial; N14 on C13 equatorial	5.79

C#CCc1c(C[C@@H]2[C@H](O)NCC[C@@H]2NC)cc(C)cc1C(F)F:

conformer	shape	energy above the lowest (kcal/mol)
1	C2-C3-C4-C5 -74°; C4-C5-C6-C7 -113°; C5-C6-C7-C8 -169°; C7-C8-O9-H31 -172°; C12-C13-N14-C15 58°; C6 on C7 equatorial; O9 on C8 axial; N14 on C13 axial; hydrogen bond N14-H···O9 2.17 Å	0.00
2	C2-C3-C4-C5 79°; C4-C5-C6-C7 -92°; C5-C6-C7-C8 -65°; C7-C8-O9-H31 -168°; C12-C13-N14-C15 57°; C6 on C7 equatorial; O9 on C8 axial; N14 on C13 axial; hydrogen bond N14-H···O9 2.22 Å	0.46
3	C2-C3-C4-C5 84°; C4-C5-C6-C7 113°; C5-C6-C7-C8 -63°; C7-C8-O9-H31 -49°; C12-C13-N14-C15 68°; C6 on C7 axial; O9 on C8 equatorial; N14 on C13 equatorial	1.21
4	C2-C3-C4-C5 107°; C4-C5-C6-C7 -68°; C5-C6-C7-C8 -79°; C7-C8-O9-H31 -49°; C12-C13-N14-C15 85°; C6 on C7 axial; O9 on C8 equatorial; N14 on C13 equatorial	1.23
5	C2-C3-C4-C5 78°; C4-C5-C6-C7 80°; C5-C6-C7-C8 -145°; C7-C8-O9-H31 -169°; C12-C13-N14-C15 73°; C6 on C7 axial; O9 on C8 equatorial; N14 on C13 equatorial	1.70

C#CCc1c(C[C@H]2[C@@H](NC)CCN[C@@H]2O)cc(C)cc1C(F)F:

conformer	shape	energy above the lowest (kcal/mol)
1	C2-C3-C4-C5 97°; C4-C5-C6-C7 83°; C5-C6-C7-C8 63°; C7-C8-N9-C10 -163°; N13-C14-O15-H41 49°; C6 on C7 equatorial; N9 on C8 axial; O15 on C14 equatorial	0.00
2	C2-C3-C4-C5 -98°; C4-C5-C6-C7 -82°; C5-C6-C7-C8 171°; C7-C8-N9-C10 -170°; N13-C14-O15-H41 170°; C6 on C7 axial; N9 on C8 equatorial; O15 on C14 axial	1.09
3	C2-C3-C4-C5 76°; C4-C5-C6-C7 110°; C5-C6-C7-C8 173°; C7-C8-N9-C10 -165°; N13-C14-O15-H41 70°; C6 on C7 axial; N9 on C8 equatorial; O15 on C14 axial	1.55
4	C2-C3-C4-C5 88°; C4-C5-C6-C7 112°; C5-C6-C7-C8 151°; C7-C8-N9-C10 -169°; N13-C14-O15-H41 46°; C6 on C7 equatorial; N9 on C8 axial; O15 on C14 equatorial	1.98

C#CCc1c(F)cncc1C(=O)Nc1nnsn1:

conformer	shape	energy above the lowest (kcal/mol)
1	C2-C3-C4-C5 -121°; C9-C10-C11-O12 -114°; C10-C11-N13-C14 27°; C11-N13-C14-N15 157°	0.00
2	C2-C3-C4-C5 94°; C9-C10-C11-O12 41°; C10-C11-N13-C14 178°; C11-N13-C14-N15 -165°	0.01
3	C2-C3-C4-C5 -117°; C9-C10-C11-O12 -131°; C10-C11-N13-C14 179°; C11-N13-C14-N15 -163°	0.14
4	C2-C3-C4-C5 122°; C9-C10-C11-O12 114°; C10-C11-N13-C14 -29°; C11-N13-C14-N15 21°	1.29